Enthalpies of isomers (computed, isolated molecules, 298.15 K, ±0.8 kJ/mol)

C6H9FS2

isomer                ΔH relative to the lowest isomer listed (kJ/mol)
C=C[C@@H](SC)S/C=C\F  0
C=C[C@@H](SC)S/C=C/F  1

C6H8F2

isomer          ΔH relative to the lowest isomer listed (kJ/mol)
C=C(/C=C/CF)CF  0
C=C(/C=C\CF)CF  12

C10H12ClN5O2

isomer                                                  ΔH relative to the lowest isomer listed (kJ/mol)
N#C[C@@H]1[C@@H](Cl)CC[C@@H]1/C=C/[C@@H](O)Oc1nn[nH]n1  0
N#C[C@@H]1[C@@H](Cl)CC[C@@H]1/C=C/[C@H](O)Oc1nn[nH]n1   2
N#C[C@@H]1[C@@H](Cl)CC[C@@H]1/C=C\[C@@H](O)Oc1nn[nH]n1  5
N#C[C@@H]1[C@H](/C=C/[C@H](O)Oc2nn[nH]n2)CC[C@@H]1Cl    6

C6H10O3S

isomer                   ΔH relative to the lowest isomer listed (kJ/mol)
CS[C@@H](O)/C=C/CC(=O)O  0
CS[C@@H](O)/C=C\CC(=O)O  1